**Reaction enthalpies from bond strengths, computed (gas phase, 298.15 K, bond dissociation enthalpies in kcal/mol, machine-learned potential, ±0.5 kcal/mol)**

CN(C)C(C)(C)CCN + hydrogen peroxide (OO) → CN(C)C(C)(O)CCN + methanol (CO)
Broken: C-C in CN(C)C(C)(C)CCN 80.4, O-O in hydrogen peroxide (OO) 50.1
Formed: C-O in CN(C)C(C)(O)CCN 96.4, C-O in methanol (CO) 91.8
ΔH = 130.5 - 188.2 = -57.7 kcal/mol